## Reaction enthalpies from bond strengths (computed, gas phase, 298.15 K, bond dissociation enthalpies in kcal/mol, ±0.4 kcal/mol)

OCC(O)S + ammonia (N) → NCC(O)S + water (O): ΔH -3.3 kcal/mol
  broken: C-O in OCC(O)S 95.6, N-H in ammonia (N) 107.2
  formed: C-N in NCC(O)S 87.5, O-H in water (O) 118.6

OCCC(F)F + hydrogen sulfide (S) → FC(F)CCS + water (O): ΔH -7.5 kcal/mol
  broken: C-O in OCCC(F)F 94.6, S-H in hydrogen sulfide (S) 90.9
  formed: C-S in FC(F)CCS 74.4, O-H in water (O) 118.6

(2-hydroxyethyl)oxirane (OCCC1CO1) + hydrogen sulfide (S) → OCS + methyloxirane (CC1CO1): ΔH 4.0 kcal/mol
  broken: C-C in (2-hydroxyethyl)oxirane (OCCC1CO1) 85.6, S-H in hydrogen sulfide (S) 90.9
  formed: C-S in OCS 72.8, C-H in methyloxirane (CC1CO1) 99.7

CC#CC(F)Cl + hydrogen bromide (Br) → CC#CBr + FCCl: ΔH 12.8 kcal/mol
  broken: C-C in CC#CC(F)Cl 120.0, Br-H in hydrogen bromide (Br) 87.2
  formed: C-Br in CC#CBr 95.5, C-H in FCCl 98.9

CP(C)C(F)Cl + chloromethane (CCl) → methane (C) + CP(CCl)C(F)Cl: ΔH -1.7 kcal/mol
  broken: H-C in CP(C)C(F)Cl 98.9, C-Cl in chloromethane (CCl) 83.6
  formed: H-C in methane (C) 104.7, C-Cl in CP(CCl)C(F)Cl 79.5